Computed conformers (isolated molecules, atoms numbered as in the SMILES, hydrogens last, ±0.004 eV)

CC[C@H](OC)[C@H](OC(F)(F)F)[C@H]1CC[C@H]2[C@H](CCC[C@H]2C(=O)O)C1:

conformer	shape	relative energy (eV)
1	C1-C2-C3-O4 -60°; C2-C3-O4-C5 111°; C2-C3-C6-O7 -63°; C3-C6-O7-C8 125°; C6-O7-C8-F9 178°; C6 on C12 equatorial; C20 on C15 equatorial; C17 on C16 axial; C14 on C15 axial; C24 on C16 equatorial; C21 on C20 equatorial	0.000
2	C1-C2-C3-O4 -62°; C2-C3-O4-C5 119°; C2-C3-C6-O7 -58°; C3-C6-O7-C8 118°; C6-O7-C8-F9 61°; C6 on C12 equatorial; C20 on C15 equatorial; C17 on C16 axial; C14 on C15 axial; C24 on C16 equatorial; C21 on C20 equatorial	0.104
3	C1-C2-C3-O4 -180°; C2-C3-O4-C5 138°; C2-C3-C6-O7 176°; C3-C6-O7-C8 101°; C6-O7-C8-F9 -179°	0.180
4	C1-C2-C3-O4 -64°; C2-C3-O4-C5 153°; C2-C3-C6-O7 56°; C3-C6-O7-C8 86°; C6-O7-C8-F9 -102°	0.197
5	C1-C2-C3-O4 -152°; C2-C3-O4-C5 -57°; C2-C3-C6-O7 -55°; C3-C6-O7-C8 -74°; C6-O7-C8-F9 158°; C6 on C12 equatorial; C20 on C15 equatorial; C17 on C16 axial; C14 on C15 axial; C24 on C16 equatorial; C21 on C20 equatorial	0.270

CC[C@H](OC)[C@H](OC(F)(F)F)[C@H]1CC[C@@H]2[C@H](CCC[C@H]2C(=O)O)C1:

conformer	shape	relative energy (eV)
1	C1-C2-C3-O4 -61°; C2-C3-O4-C5 118°; C2-C3-C6-O7 -58°; C3-C6-O7-C8 116°; C6-O7-C8-F9 63°	0.000
2	C1-C2-C3-O4 -58°; C2-C3-O4-C5 154°; C2-C3-C6-O7 59°; C3-C6-O7-C8 130°; C6-O7-C8-F9 59°	0.096
3	C1-C2-C3-O4 -57°; C2-C3-O4-C5 -52°; C2-C3-C6-O7 -64°; C3-C6-O7-C8 131°; C6-O7-C8-F9 178°	0.097
4	C1-C2-C3-O4 -72°; C2-C3-O4-C5 154°; C2-C3-C6-O7 36°; C3-C6-O7-C8 126°; C6-O7-C8-F9 179°	0.197
5	C1-C2-C3-O4 -179°; C2-C3-O4-C5 159°; C2-C3-C6-O7 33°; C3-C6-O7-C8 105°; C6-O7-C8-F9 178°	0.198

CC[C@H](OC)[C@H](OC(F)(F)F)[C@@H]1CC[C@@H]2[C@H](CCC[C@H]2C(=O)O)C1:

conformer	shape	relative energy (eV)
1	C1-C2-C3-O4 -61°; C2-C3-O4-C5 156°; C2-C3-C6-O7 59°; C3-C6-O7-C8 113°; C6-O7-C8-F9 -59°; C6 on C12 equatorial; C20 on C15 equatorial; C17 on C16 equatorial; C14 on C15 equatorial; C24 on C16 equatorial; C21 on C20 equatorial	0.000
2	C1-C2-C3-O4 -60°; C2-C3-O4-C5 109°; C2-C3-C6-O7 -56°; C3-C6-O7-C8 130°; C6-O7-C8-F9 57°; C6 on C12 equatorial; C20 on C15 equatorial; C17 on C16 equatorial; C14 on C15 equatorial; C24 on C16 equatorial; C21 on C20 equatorial	0.052
3	C1-C2-C3-O4 -70°; C2-C3-O4-C5 157°; C2-C3-C6-O7 21°; C3-C6-O7-C8 103°; C6-O7-C8-F9 60°; C6 on C12 equatorial; C20 on C15 equatorial; C17 on C16 equatorial; C14 on C15 equatorial; C24 on C16 equatorial; C21 on C20 equatorial	0.059
4	C1-C2-C3-O4 -69°; C2-C3-O4-C5 156°; C2-C3-C6-O7 21°; C3-C6-O7-C8 103°; C6-O7-C8-F9 180°; C6 on C12 equatorial; C20 on C15 equatorial; C17 on C16 equatorial; C14 on C15 equatorial; C24 on C16 equatorial; C21 on C20 equatorial	0.060
5	C1-C2-C3-O4 -56°; C2-C3-O4-C5 -53°; C2-C3-C6-O7 -61°; C3-C6-O7-C8 131°; C6-O7-C8-F9 56°; C6 on C12 equatorial; C20 on C15 equatorial; C17 on C16 equatorial; C14 on C15 equatorial; C24 on C16 equatorial; C21 on C20 equatorial	0.078

CC[C@H](OC)N(CSCO)c1cnsn1:

conformer	shape	relative energy (eV)
1	C1-C2-C3-O4 -177°; C2-C3-O4-C5 169°; C2-C3-N6-C7 -105°; C3-N6-C7-S8 -76°; N6-C7-S8-C9 -88°; hydrogen bond O10-H···N15 1.97 Å	0.000
2	C1-C2-C3-O4 -173°; C2-C3-O4-C5 88°; C2-C3-N6-C7 -127°; C3-N6-C7-S8 -60°; N6-C7-S8-C9 -59°; hydrogen bond O10-H···O4 1.90 Å	0.088
3	C1-C2-C3-O4 -65°; C2-C3-O4-C5 166°; C2-C3-N6-C7 65°; C3-N6-C7-S8 -90°; N6-C7-S8-C9 -142°	0.091
4	C1-C2-C3-O4 -169°; C2-C3-O4-C5 77°; C2-C3-N6-C7 56°; C3-N6-C7-S8 -98°; N6-C7-S8-C9 -92°; hydrogen bond O10-H···N15 1.95 Å	0.121
5	C1-C2-C3-O4 59°; C2-C3-O4-C5 81°; C2-C3-N6-C7 -92°; C3-N6-C7-S8 -70°; N6-C7-S8-C9 -67°; hydrogen bond O10-H···N15 1.97 Å	0.169

CC[C@H](O[C@H]1[C@H](F)[C@@H](OC)[C@@]1(C#N)C(C)=O)c1ccccc1:

conformer	shape	relative energy (eV)
1	C1-C2-C3-O4 -174°; C2-C3-O4-C5 174°; C3-O4-C5-C6 -174°; C6-C8-O9-C10 -71°; C8-C11-C14-C15 -121°	0.000
2	C1-C2-C3-O4 -175°; C2-C3-O4-C5 171°; C3-O4-C5-C6 -180°; C6-C8-O9-C10 -79°; C8-C11-C14-C15 36°	0.036
3	C1-C2-C3-O4 -177°; C2-C3-O4-C5 162°; C3-O4-C5-C6 74°; C6-C8-O9-C10 -71°; C8-C11-C14-C15 -120°	0.059
4	C1-C2-C3-O4 -178°; C2-C3-O4-C5 160°; C3-O4-C5-C6 70°; C6-C8-O9-C10 -71°; C8-C11-C14-C15 -130°	0.060
5	C1-C2-C3-O4 61°; C2-C3-O4-C5 154°; C3-O4-C5-C6 73°; C6-C8-O9-C10 -72°; C8-C11-C14-C15 -130°	0.084

CC[C@H](O[C@H]1[C@@H](F)[C@@H](OC)[C@@]1(C#N)C(C)=O)c1ccccc1:

conformer	shape	relative energy (eV)
1	C1-C2-C3-O4 -175°; C2-C3-O4-C5 172°; C3-O4-C5-C6 174°; C6-C8-O9-C10 -174°; C8-C11-C14-C15 -10°	0.000
2	C1-C2-C3-O4 60°; C2-C3-O4-C5 162°; C3-O4-C5-C6 174°; C6-C8-O9-C10 178°; C8-C11-C14-C15 30°	0.010
3	C1-C2-C3-O4 -175°; C2-C3-O4-C5 176°; C3-O4-C5-C6 95°; C6-C8-O9-C10 -172°; C8-C11-C14-C15 105°	0.028
4	C1-C2-C3-O4 -174°; C2-C3-O4-C5 177°; C3-O4-C5-C6 104°; C6-C8-O9-C10 -74°; C8-C11-C14-C15 50°	0.043
5	C1-C2-C3-O4 -60°; C2-C3-O4-C5 177°; C3-O4-C5-C6 97°; C6-C8-O9-C10 174°; C8-C11-C14-C15 -176°	0.107